Reaction energies (calculated, isolated molecules, 298.15 K, ±3 kJ/mol):

reaction: heat of reaction (kJ/mol)
- O=[N+]([O-])c1cccc(CCl)n1 + O (water) -> ClCc1ccccn1 (2-chloromethylpyridine) + O[N+](=O)[O-] (nitric acid): 117.8
- O=[N+]([O-])c1cccnc1CCl + O (water) -> ClCc1ccccn1 (2-chloromethylpyridine) + O[N+](=O)[O-] (nitric acid): 105.9
- ClC(Cl)c1cccnc1-c1ccncc1 + Cl (hydrogen chloride) -> ClCc1cccnc1-c1ccncc1 + ClCl (chlorine): 106.3
- CCl (chloromethane) + Cc1cccnc1-c1ccncc1 -> ClCc1cccnc1-c1ccncc1 + C (methane): -12.9
- OCc1ncccc1-c1ccncc1 + Cl (hydrogen chloride) -> ClCc1ncccc1-c1ccncc1 + O (water): -14.9
- ClCc1ncccc1-c1ccncc1Cl + Cl (hydrogen chloride) -> ClCc1ncccc1-c1ccncc1 + ClCl (chlorine): 117.7
- ClCc1nc(Cl)ccc1C1CCC1 + Cl (hydrogen chloride) -> ClCc1ncccc1C1CCC1 + ClCl (chlorine): 128.0
- O=[N+]([O-])c1ccc(C2CCC2)c(CCl)n1 + O (water) -> ClCc1ncccc1C1CCC1 + O[N+](=O)[O-] (nitric acid): 121.2